Bond lengths and angles, calculated (gas phase, atoms numbered as in the SMILES, hydrogens last)

CSC/N=C\CF

bond: length (Å)
- C1-S2: 1.802
- S2-C3: 1.806
- C3-N4: 1.456
- N4=C5: 1.271
- C5-C6: 1.501
- C6-F7: 1.385

angle: value (degrees)
- C1-S2-C3: 98.8
- S2-C3-N4: 114.2
- C3-N4-C5: 118.5
- N4-C5-C6: 128.3
- C5-C6-F7: 108.3

N[C@H]1C(=O)OC[C@H]1N

bond: length (Å)
- N1-C2: 1.445
- C2-C3: 1.527
- C3=O4: 1.196
- C3-O5: 1.352
- O5-C6: 1.437
- C6-C7: 1.524
- C7-N8: 1.455
- C7-C2: 1.524

angle: value (degrees)
- N1-C2-C3: 115.5
- N1-C2-C7: 114.4
- C3-C2-C7: 102.0
- C2-C3-O4: 127.4
- C2-C3-O5: 109.5
- O4-C3-O5: 123.2
- C3-O5-C6: 109.7
- O5-C6-C7: 106.5
- C6-C7-N8: 110.0
- C6-C7-C2: 100.8
- N8-C7-C2: 108.3

CC(C)c1coc(Cc2ccccc2)n1

bond: length (Å)
- C1-C2: 1.522
- C2-C3: 1.528
- C2-C4: 1.493
- C4:C5: 1.351
- C5:O6: 1.371
- O6:C7: 1.352
- C7-C8: 1.486
- C8-C9: 1.513
- C9:C10: 1.391
- C10:C11: 1.392
- C11:C12: 1.389
- C12:C13: 1.392
- C13:C14: 1.389
- C7:N15: 1.292
- N15:C4: 1.397
- C14:C9: 1.395

angle: value (degrees)
- C1-C2-C3: 111.1
- C1-C2-C4: 111.4
- C3-C2-C4: 110.2
- C2-C4-C5: 130.3
- C2-C4-N15: 121.5
- C5-C4-N15: 108.2
- C4-C5-O6: 108.5
- C5-O6-C7: 104.2
- O6-C7-C8: 117.5
- O6-C7-N15: 114.3
- C8-C7-N15: 128.1
- C7-C8-C9: 111.6
- C8-C9-C10: 120.9
- C8-C9-C14: 119.9

C=C(/C=C/OC)OC(C)=O

bond: length (Å)
- C1=C2: 1.333
- C2-C3: 1.451
- C3=C4: 1.341
- C4-O5: 1.347
- O5-C6: 1.416
- C2-O7: 1.400
- O7-C8: 1.362
- C8-C9: 1.499
- C8=O10: 1.198

angle: value (degrees)
- C1-C2-C3: 125.5
- C1-C2-O7: 118.6
- C3-C2-O7: 115.9
- C2-C3-C4: 122.4
- C3-C4-O5: 127.3
- C4-O5-C6: 116.0
- C2-O7-C8: 116.3
- O7-C8-C9: 110.0
- O7-C8-O10: 123.8
- C9-C8-O10: 126.2

C=C(/C=C\OC)OC(C)=O

bond: length (Å)
- C1=C2: 1.334
- C2-C3: 1.452
- C3=C4: 1.339
- C4-O5: 1.355
- O5-C6: 1.420
- C2-O7: 1.394
- O7-C8: 1.359
- C8-C9: 1.497
- C8=O10: 1.199

angle: value (degrees)
- C1-C2-C3: 124.0
- C1-C2-O7: 117.9
- C3-C2-O7: 117.9
- C2-C3-C4: 128.6
- C3-C4-O5: 124.5
- C4-O5-C6: 113.5
- C2-O7-C8: 116.5
- O7-C8-C9: 110.1
- O7-C8-O10: 123.6
- C9-C8-O10: 126.3